## Conformers (computed, gas phase, atoms numbered as in the SMILES, hydrogens last, from a machine-learned potential, ±0.1 kcal/mol)

### C=CC[C@H](Br)CO

conformer,shape,energy above the lowest (kcal/mol)
1,C1-C2-C3-C4 -112°; C2-C3-C4-Br5 -172°; C3-C4-C6-O7 57°; C4-C6-O7-H16 62°,0.00
2,C1-C2-C3-C4 -116°; C2-C3-C4-Br5 -65°; C3-C4-C6-O7 -177°; C4-C6-O7-H16 -59°,0.14
3,C1-C2-C3-C4 -120°; C2-C3-C4-Br5 -172°; C3-C4-C6-O7 -176°; C4-C6-O7-H16 -59°,0.15
4,C1-C2-C3-C4 -118°; C2-C3-C4-Br5 -64°; C3-C4-C6-O7 58°; C4-C6-O7-H16 62°,0.29
5,C1-C2-C3-C4 120°; C2-C3-C4-Br5 72°; C3-C4-C6-O7 -56°; C4-C6-O7-H16 83°,0.73

16
C=CC[C@H](Br)CO conformer 1, 0.00 kcal/mol
C -2.268 0.261 0.584
C -1.471 0.514 -0.452
C -0.395 -0.417 -0.927
C 0.984 0.174 -0.672
Br 2.338 -0.955 -1.540
C 1.343 0.290 0.798
O 1.274 -0.942 1.480
H -3.030 0.961 0.893
H -2.174 -0.659 1.147
H -1.581 1.448 -0.993
H -0.470 -1.373 -0.411
H -0.506 -0.602 -1.996
H 1.096 1.144 -1.154
H 0.610 0.941 1.274
H 2.330 0.746 0.897
H 1.918 -1.531 1.075

16
C=CC[C@H](Br)CO conformer 2, 0.14 kcal/mol
C -1.103 -0.184 2.629
C -1.140 -0.556 1.351
C 0.067 -0.620 0.470
C 0.029 0.352 -0.698
Br -1.437 -0.117 -1.920
C 1.319 0.344 -1.493
O 1.338 1.284 -2.539
H -2.000 -0.149 3.230
H -0.172 0.091 3.109
H -2.086 -0.827 0.898
H 0.197 -1.631 0.074
H 0.956 -0.382 1.060
H -0.212 1.361 -0.372
H 1.511 -0.670 -1.856
H 2.129 0.624 -0.818
H 0.604 1.078 -3.126

16
C=CC[C@H](Br)CO conformer 3, 0.15 kcal/mol
C -0.322 -0.849 2.341
C -0.418 -1.189 1.057
C 0.645 -0.922 0.033
C 0.119 -0.044 -1.094
Br 1.470 0.060 -2.515
C -0.207 1.368 -0.651
O -0.773 2.153 -1.672
H 0.556 -0.346 2.724
H -1.114 -1.071 3.042
H -1.312 -1.693 0.705
H 0.991 -1.864 -0.395
H 1.506 -0.439 0.498
H -0.745 -0.492 -1.581
H 0.696 1.830 -0.238
H -0.952 1.311 0.142
H -0.141 2.187 -2.396

16
C=CC[C@H](Br)CO conformer 4, 0.29 kcal/mol
C -1.515 0.954 -2.200
C -1.115 1.058 -0.933
C 0.149 0.456 -0.408
C -0.070 -0.590 0.672
Br -0.886 0.235 2.262
C 1.210 -1.274 1.115
O 2.183 -0.376 1.597
H -2.436 1.408 -2.536
H -0.927 0.419 -2.933
H -1.726 1.603 -0.223
H 0.682 -0.038 -1.226
H 0.812 1.227 -0.012
H -0.799 -1.334 0.357
H 1.650 -1.759 0.243
H 0.975 -2.044 1.854
H 1.813 0.058 2.372

### N#Cc1cn[nH]c1C(=O)Oc1nsc(C(F)F)n1

conformer,shape,energy above the lowest (kcal/mol)
1,N6-C7-C8-O9 -1°; C7-C8-O10-C11 178°; C8-O10-C11-N12 99°; S13-C14-C15-F16 20°,0.00
2,N6-C7-C8-O9 -1°; C7-C8-O10-C11 175°; C8-O10-C11-N12 107°; S13-C14-C15-F16 20°,0.00